Computed reaction thermochemistry (isolated molecules, 298.15 K, ±0.03 eV)

reaction,type,heat of reaction (eV),Gibbs energy of reaction (eV)
COCSCC#N + C ⇌ C#N + CCSCOC,exchange of groups with methane,0.323,0.301
COCSCC(=O)O + CO ⇌ COCSCC(=O)OC + O,esterification with methanol,-0.241,-0.200
COCSCC(F)(F)F + C ⇌ CC(F)(F)F + COCSC,exchange of groups with methane,-0.005,-0.090